# Geometry and vibrations (calculated, gas phase, Å, at the energy minimum)

## CS[C@H]1CCC[C@@H](OC(C)=O)O1, C8H14O3S

Vibrational wavenumbers, cm⁻¹: 50, 57, 63, 89, 105, 127, 143, 179, 221, 266, 299, 321, 347, 411, 464, 495, 542, 552, 613, 671, 739, 815, 871, 876, 915, 932, 939, 980, 988, 996, 1025, 1059, 1072, 1101, 1120, 1144, 1164, 1208, 1220, 1269, 1281, 1296, 1340, 1347, 1359, 1381, 1386, 1405, 1414, 1428, 1474, 1480, 1482, 1487, 1489, 1493, 1504, 1815, 2980, 3025, 3032, 3049, 3051, 3055, 3067, 3094, 3107, 3112, 3142, 3143, 3158, 3183
Zero-point energy: 5.921 eV
Entropy at 298.15 K (vibrations below 60 cm^-1 counted as 60): 483.6 J/(mol K)
Rotational constants (GHz): 1.103, 0.576, 0.409

26
C8H14O3S
C -1.8752 1.4434 1.2008
H -1.3549 0.5520 -1.3588
S -2.1378 -1.6910 -1.4249
H -3.4265 0.5152 0.0014
H -0.4799 0.3572 2.4569
H 4.6048 -0.5315 -0.1062
C 2.5749 0.0581 0.0481
H -2.5088 1.7277 2.0400
C -0.4619 1.1305 1.6876
C 0.3496 0.6069 0.5284
H 0.1098 -1.9694 -2.2251
O 2.4103 0.3244 -1.1108
C -2.4762 0.2485 0.4629
H -0.8639 -0.9832 -3.3448
H 0.0176 2.0175 2.1010
O -0.2490 -0.5441 -0.0183
H 3.6484 -1.4516 1.0818
C 3.8376 -0.4681 0.6565
H 4.1583 0.1855 1.4646
C -1.5068 -0.2310 -0.6039
H -1.1044 -2.7384 -3.2704
C -0.8647 -1.8515 -2.6896
H 0.4759 1.3591 -0.2575
H -1.8412 2.3015 0.5241
H -2.6532 -0.5758 1.1564
O 1.6170 0.2080 0.9999

## FC(F)c1cc(-c2ccc(Cl)cc2)[nH]n1, C10H7ClF2N2

Vibrational wavenumbers, cm⁻¹: 25, 41, 55, 75, 117, 164, 204, 263, 293, 349, 397, 413, 434, 475, 515, 520, 561, 601, 640, 697, 728, 733, 748, 808, 823, 840, 850, 965, 981, 983, 1006, 1035, 1084, 1090, 1121, 1125, 1127, 1200, 1206, 1219, 1287, 1320, 1335, 1378, 1379, 1421, 1457, 1497, 1512, 1547, 1608, 1623, 1659, 3127, 3182, 3196, 3214, 3217, 3276, 3673
Zero-point energy: 4.242 eV
Entropy at 298.15 K (vibrations below 60 cm^-1 counted as 60): 474.9 J/(mol K)
Rotational constants (GHz): 1.952, 0.184, 0.175

22
C10H7ClF2N2
C 0.8549 1.0403 3.4260
H 2.1375 2.4326 2.4222
H -0.5642 -2.4150 -0.0438
C -0.3916 -0.4588 2.0352
Cl 1.2767 1.6178 4.9990
H -0.4997 -0.4345 4.1847
C -0.0544 -0.0011 3.3017
H 0.0009 1.3127 -1.8615
F 0.2762 -0.1593 -4.6598
C 0.1800 0.1078 0.8938
C 1.0927 1.1537 1.0452
H 1.5531 1.5896 0.1698
C -0.2064 0.2772 -1.6623
F -1.8156 0.3216 -4.2982
C -0.6199 -0.7123 -2.5727
C -0.8493 -0.5989 -4.0346
N -0.5450 -1.6497 -0.6924
H -1.1442 -1.5496 -4.4720
C 1.4299 1.6259 2.3049
C -0.1659 -0.3688 -0.4439
H -1.1275 -1.2463 1.9412
N -0.8181 -1.8851 -1.9826

## CC[C@H](OCCCC1CCCC1)c1c[nH]c(OC)c1, C16H27NO2

Vibrational wavenumbers, cm⁻¹: 6, 14, 29, 32, 57, 68, 84, 86, 102, 126, 130, 158, 175, 197, 213, 229, 245, 277, 287, 312, 322, 361, 415, 433, 456, 494, 507, 545, 572, 624, 646, 650, 689, 727, 752, 763, 770, 787, 803, 836, 856, 895, 908, 921, 961, 964, 968, 983, 990, 997, 1001, 1057, 1062, 1067, 1090, 1092, 1113, 1115, 1130, 1148, 1156, 1165, 1184, 1188, 1197, 1214, 1227, 1235, 1242, 1248, 1269, 1283, 1295, 1302, 1318, 1324, 1326, 1329, 1332, 1344, 1351, 1352, 1366, 1378, 1400, 1411, 1414, 1432, 1445, 1473, 1483, 1488, 1488, 1499, 1499, 1500, 1502, 1504, 1507, 1516, 1519, 1524, 1529, 1591, 1639, 2955, 2964, 3002, 3012, 3021, 3027, 3028, 3037, 3039, 3042, 3042, 3048, 3057, 3062, 3082, 3085, 3090, 3090, 3096, 3097, 3108, 3113, 3135, 3166, 3266, 3267, 3694
Zero-point energy: 11.215 eV
Entropy at 298.15 K (vibrations below 60 cm^-1 counted as 60): 631.1 J/(mol K)
Rotational constants (GHz): 0.388, 0.232, 0.165

46
C16H27NO2
H 2.2779 -5.1189 1.1281
H 2.1482 0.7277 0.5997
C -1.3755 1.0079 -1.8651
H 3.0938 -1.6801 0.0885
H 3.0249 -0.6976 2.4254
H 3.0377 -3.1314 2.3163
C -3.0764 0.6037 -0.4288
H 1.9964 1.5215 2.1557
C 1.9142 -3.4708 -0.2951
H 0.4024 -1.9001 1.4617
H -0.4035 0.8618 2.2612
H -1.1447 -0.9756 -5.2545
H 1.4705 -3.4172 3.0739
H -1.5075 4.7993 1.7076
H -3.7780 0.5610 0.3848
C -1.4578 3.7897 -0.2052
H -1.0326 0.6898 -4.6342
C -0.9409 4.8308 0.7758
H 1.4847 -0.6314 3.2590
C 1.6302 0.6840 1.5597
C -1.9533 1.3641 -0.6013
H -0.8754 3.8134 -1.1285
H -0.1172 -0.6166 -3.8441
H -2.4941 3.9980 -0.4767
C 1.9615 -3.1910 2.1274
H -1.9898 2.3356 1.2820
H -1.0307 5.8350 0.3636
C -1.4020 2.3764 0.3525
C -2.1917 0.0435 -2.3994
O -0.0383 2.1135 0.6608
H -3.9468 -0.8689 -1.7129
H 0.1043 4.6479 1.0135
H 1.0890 -3.6319 -0.9873
C 1.6691 -4.2213 1.0355
C 2.0420 -1.9798 0.0810
H -0.4747 1.4075 -2.2951
H 2.8162 -3.8259 -0.7912
H -0.2452 0.0653 0.6902
O -2.1655 -0.6610 -3.5483
C 1.4969 -1.8749 1.5081
H 1.5239 -1.3241 -0.6187
C 1.9445 -0.6327 2.2661
C -1.0435 -0.3667 -4.3635
N -3.2200 -0.2010 -1.5424
H 0.6257 -4.5317 1.1022
C 0.1509 0.8734 1.3118